Calculated geometry and vibrations (isolated molecules, Å, at the energy minimum):

**CP(C)[C@@H]1CC[C@@H]1[Si](C)(C)C, C9H21PSi**

32
CP(C)[C@@H]1CC[C@@H]1[Si](C)(C)C C9H21PSi
C 0.536 2.198 -1.152
H 2.503 0.367 0.652
C 1.466 -2.578 0.564
H 1.907 0.658 2.292
H -0.488 2.656 2.690
H 0.304 3.835 1.646
C 2.003 1.091 1.295
C 0.213 -3.022 -1.899
C -0.907 0.179 0.725
C -0.788 -1.088 -0.183
H -1.335 3.300 1.284
H -2.462 1.532 -0.259
C -1.797 -0.432 -1.156
H 1.058 -3.592 -2.284
Si 0.337 1.586 0.603
P 0.826 -1.626 -0.873
H 2.370 -3.113 0.276
H 0.729 -3.297 0.929
H -0.435 -3.689 -1.328
H -0.343 -2.630 -2.751
C -0.362 2.970 1.653
H 0.976 1.429 -1.787
H -0.420 2.495 -1.585
C -2.247 0.493 -0.008
H -1.283 0.126 -1.939
H -1.017 -0.053 1.789
H 2.651 1.967 1.377
H -1.263 -1.939 0.317
H -2.543 -1.080 -1.611
H 1.723 -1.894 1.372
H -3.103 0.080 0.526
H 1.193 3.070 -1.174

Harmonic vibrations (cm^-1): 55, 76, 91, 106, 141, 147, 156, 170, 188, 189, 191, 198, 201, 214, 220, 230, 277, 315, 337, 413, 554, 616, 660, 679, 688, 698, 700, 729, 732, 764, 767, 823, 858, 862, 868, 872, 890, 902, 939, 949, 964, 982, 1005, 1053, 1067, 1167, 1210, 1234, 1260, 1264, 1282, 1284, 1289, 1291, 1299, 1313, 1328, 1457, 1461, 1462, 1467, 1468, 1469, 1473, 1475, 1480, 1483, 1491, 1508, 2998, 3020, 3022, 3023, 3024, 3024, 3030, 3047, 3056, 3096, 3101, 3102, 3106, 3108, 3108, 3109, 3116, 3118, 3118, 3124, 3125
Zero-point energy: 7.565 eV
Entropy at 298.15 K (vibrations below 60 cm^-1 counted as 60): 529.8 J/(mol K)
Rotational constants (GHz): 1.201, 0.581, 0.487

**CP(C)[C@@H]1CC[C@H]1[Si](C)(C)C, C9H21PSi**

32
CP(C)[C@@H]1CC[C@H]1[Si](C)(C)C C9H21PSi
C -0.199 0.139 1.069
H -0.187 0.787 4.055
H -0.593 -1.902 -3.219
H -0.462 2.336 -2.830
H 2.046 0.533 -2.931
P 0.389 -0.934 2.439
Si -0.135 0.101 -1.825
C -2.081 -0.569 0.240
H -0.210 -1.720 -0.192
H -2.424 -1.458 0.767
H 2.210 0.606 -1.178
C 2.096 -1.232 1.828
H 1.372 1.157 3.288
H -0.294 2.470 -1.082
H 2.607 -0.296 1.593
C -0.592 -0.693 -0.193
H 2.104 -0.956 -1.989
C -1.684 0.558 1.215
H 2.060 -1.848 0.930
H -2.011 -0.859 -3.133
H 1.260 -0.090 4.547
C 0.749 0.358 3.695
C -0.735 1.872 -1.880
H 2.670 -1.771 2.581
H -1.862 1.548 0.796
H -2.112 0.519 2.216
C -0.923 -0.863 -3.220
H -1.820 1.931 -1.784
C 1.727 0.069 -1.996
H 0.514 0.956 0.916
H -2.810 -0.317 -0.531
H -0.667 -0.431 -4.189

Harmonic vibrations (cm^-1): 41, 58, 69, 103, 137, 146, 148, 163, 173, 183, 187, 195, 200, 210, 219, 244, 273, 293, 345, 354, 596, 665, 674, 675, 694, 699, 703, 712, 728, 763, 767, 822, 855, 859, 862, 870, 887, 896, 939, 955, 962, 978, 1016, 1046, 1078, 1161, 1198, 1228, 1263, 1273, 1276, 1286, 1286, 1290, 1294, 1313, 1327, 1457, 1458, 1459, 1466, 1468, 1470, 1470, 1474, 1477, 1480, 1487, 1504, 3000, 3010, 3019, 3022, 3024, 3024, 3026, 3050, 3057, 3100, 3105, 3106, 3107, 3107, 3108, 3108, 3109, 3110, 3117, 3123, 3123
Zero-point energy: 7.554 eV
Entropy at 298.15 K (vibrations below 60 cm^-1 counted as 60): 537.7 J/(mol K)
Rotational constants (GHz): 1.308, 0.498, 0.441

**CC/C=C(\CC(=O)O)C1CC1, C9H14O2**

25
CC/C=C(\CC(=O)O)C1CC1 C9H14O2
H -0.499 1.813 1.394
H 2.527 3.094 0.276
O 1.910 2.739 0.928
C -1.963 0.820 -0.798
H -1.989 -0.124 -2.750
C -1.676 0.818 -2.300
H 0.755 0.939 2.233
C 0.547 -2.708 0.472
H -1.592 -1.309 -0.430
H 0.407 -1.568 2.345
H 0.518 -3.645 1.007
C -0.261 -0.244 0.754
H -1.656 1.775 -0.373
C -1.268 -0.320 -0.121
H 0.088 -2.727 -0.504
H 2.556 -2.186 1.284
C 1.764 -1.839 0.638
O 1.572 1.335 -0.782
C 0.283 1.065 1.257
C 0.448 -1.445 1.269
H -3.040 0.734 -0.637
H -2.209 1.624 -2.801
H 2.077 -1.263 -0.220
H -0.609 0.940 -2.479
C 1.309 1.683 0.338

Harmonic vibrations (cm^-1): 25, 50, 63, 64, 106, 138, 200, 243, 279, 307, 382, 425, 446, 505, 551, 564, 655, 666, 762, 795, 828, 836, 868, 898, 907, 939, 956, 982, 1052, 1053, 1075, 1086, 1100, 1134, 1150, 1162, 1195, 1206, 1229, 1254, 1290, 1310, 1337, 1377, 1402, 1411, 1426, 1468, 1472, 1496, 1506, 1514, 1518, 1728, 1815, 3033, 3038, 3061, 3084, 3103, 3114, 3127, 3132, 3145, 3146, 3155, 3235, 3248, 3772
Zero-point energy: 5.864 eV
Entropy at 298.15 K (vibrations below 60 cm^-1 counted as 60): 459.3 J/(mol K)
Rotational constants (GHz): 1.084, 0.980, 0.634

**NC[C@@H](N)C(=O)NCOc1ccccc1, C10H15N3O2**

30
NC[C@@H](N)C(=O)NCOc1ccccc1 C10H15N3O2
H -1.180 0.745 1.228
C 0.707 -0.601 2.354
N 0.574 -1.451 1.212
C 0.840 1.517 1.252
C 1.689 2.528 0.802
H 1.856 4.325 -0.339
N 0.889 -2.816 -1.024
H 1.305 -1.084 3.122
O 1.429 0.580 2.057
C 1.191 3.545 0.004
H -2.320 -1.706 -1.368
H 2.730 2.497 1.090
O -1.699 -1.426 1.080
H -1.352 -2.527 -2.605
H 1.388 -1.831 0.749
C -0.610 -1.767 0.642
H -0.981 -3.543 -0.420
C -0.501 -2.589 -0.644
C -1.305 -1.875 -1.733
C -0.990 2.554 0.094
C -0.506 1.522 0.899
H -0.708 0.064 -1.410
H 1.145 -2.101 -1.699
H 0.993 -3.715 -1.471
C -0.154 3.564 -0.358
H -0.290 -0.390 2.735
H -0.965 -0.280 -2.976
H -2.038 2.556 -0.174
H -0.541 4.358 -0.981
N -0.595 -0.656 -2.115

Harmonic vibrations (cm^-1): 25, 34, 66, 94, 114, 130, 174, 234, 256, 268, 279, 334, 345, 350, 396, 423, 500, 516, 525, 569, 576, 622, 638, 709, 723, 769, 793, 795, 850, 858, 869, 911, 922, 961, 988, 989, 1002, 1015, 1043, 1060, 1068, 1104, 1112, 1129, 1164, 1170, 1185, 1203, 1222, 1244, 1264, 1310, 1321, 1341, 1344, 1368, 1405, 1419, 1428, 1492, 1505, 1525, 1536, 1562, 1639, 1650, 1652, 1668, 1739, 3038, 3076, 3086, 3091, 3144, 3181, 3189, 3202, 3206, 3211, 3475, 3493, 3561, 3593, 3596
Zero-point energy: 6.920 eV
Entropy at 298.15 K (vibrations below 60 cm^-1 counted as 60): 496.1 J/(mol K)
Rotational constants (GHz): 0.920, 0.428, 0.362

**O[C@@H]1CO[C@@]2([C@@H](O)[C@@H]3CN[C@H]4SCCC[C@@H]34)CCC[C@H]12, C15H25NO3S**

45
O[C@@H]1CO[C@@]2([C@@H](O)[C@@H]3CN[C@H]4SCCC[C@@H]34)CCC[C@H]12 C15H25NO3S
S 0.110 3.200 2.544
H 2.414 -2.581 -3.078
O -0.275 -3.589 -1.379
N 2.146 1.584 2.113
H 0.248 -3.450 -3.303
C 0.484 0.541 0.724
H -2.150 3.739 2.880
H 1.026 1.432 3.890
H -3.218 1.532 2.493
C -1.185 0.700 -2.430
H 0.891 0.876 -3.124
C 0.344 -2.848 -2.402
H 0.316 -1.146 -3.565
H -1.726 1.109 -1.576
C -1.417 0.370 2.494
H 0.625 1.632 -1.559
H -0.932 -0.819 -0.105
H -1.471 1.291 -3.296
C -1.588 2.819 3.034
H -0.052 -3.163 -0.538
H -2.135 1.928 1.165
H -0.049 1.397 0.308
H 2.867 1.156 2.671
H 2.590 -0.014 0.789
C 0.150 -0.686 -0.118
H -1.546 0.114 3.550
C 1.839 -2.514 -2.154
H 2.300 1.525 -0.004
H 0.526 -0.507 2.576
C 0.078 0.416 2.194
C -1.532 -0.817 -2.622
H 1.616 -1.857 0.288
O 1.948 -1.141 -1.675
C 0.351 0.787 -2.182
C 0.874 1.562 2.819
H 2.272 -3.191 -1.418
C -0.147 -1.431 -2.612
H -1.619 2.588 4.102
C 1.977 0.889 0.820
H -2.064 -0.999 -3.554
C -2.168 1.669 2.226
C 0.631 -0.596 -1.600
H -2.154 -1.194 -1.812
H -1.870 -0.449 1.931
O 0.674 -1.862 0.497

Harmonic vibrations (cm^-1): 6, 36, 52, 84, 104, 138, 140, 162, 179, 196, 212, 244, 289, 298, 319, 328, 348, 380, 394, 407, 435, 459, 507, 523, 534, 569, 592, 614, 634, 667, 689, 696, 705, 739, 770, 776, 800, 813, 844, 850, 866, 878, 886, 910, 930, 941, 954, 960, 979, 990, 993, 1016, 1028, 1032, 1047, 1059, 1070, 1093, 1103, 1120, 1132, 1139, 1148, 1180, 1185, 1194, 1204, 1216, 1228, 1231, 1240, 1241, 1251, 1267, 1272, 1280, 1283, 1296, 1313, 1314, 1317, 1331, 1344, 1346, 1355, 1361, 1367, 1376, 1382, 1390, 1396, 1420, 1430, 1435, 1444, 1471, 1487, 1489, 1497, 1498, 1517, 1519, 1521, 1531, 2987, 3016, 3027, 3030, 3030, 3037, 3050, 3056, 3061, 3068, 3071, 3073, 3075, 3077, 3080, 3089, 3091, 3102, 3105, 3106, 3126, 3144, 3578, 3656, 3764
Zero-point energy: 10.832 eV
Entropy at 298.15 K (vibrations below 60 cm^-1 counted as 60): 563.4 J/(mol K)
Rotational constants (GHz): 0.622, 0.203, 0.193

**O[C@@H]1CO[C@@]2([C@@H](O)[C@H]3CN[C@@H]4SCCC[C@@H]34)CCC[C@H]12, C15H25NO3S**

45
O[C@@H]1CO[C@@]2([C@@H](O)[C@H]3CN[C@@H]4SCCC[C@@H]34)CCC[C@H]12 C15H25NO3S
H -0.727 -2.086 -2.736
H 2.827 -0.664 0.460
H -1.404 1.821 -1.359
C 0.070 -0.999 0.386
H -1.229 4.260 -0.911
O 0.489 0.053 -1.791
H -1.454 5.153 1.380
H -1.693 -2.084 -1.268
S -1.445 3.184 2.678
C 1.897 0.392 -1.758
O 3.469 -0.818 -0.248
C -1.020 4.170 1.209
H 0.066 4.284 1.190
H -2.614 -0.335 2.437
H 2.084 1.133 -0.980
H 0.093 2.198 -0.543
H -1.284 -1.498 2.590
H 1.469 -2.031 -2.601
C 0.338 -1.184 -1.117
C -0.052 -3.564 -1.247
H 2.104 -4.045 -1.411
C -0.663 1.686 2.016
C -1.365 1.251 0.729
C 1.616 -1.919 -1.519
H -0.561 -3.983 -0.380
C -0.683 -2.193 -1.654
H 0.372 1.967 1.804
H -2.049 -0.723 0.144
O 1.171 -0.360 1.027
H -0.164 -4.284 -2.055
H 2.139 0.817 -2.730
H -0.936 0.710 3.838
C -1.550 -0.502 2.239
C 2.730 -0.890 -1.440
H -2.613 3.554 -0.088
H 0.883 -0.152 1.933
C -1.521 3.579 -0.108
C 1.461 -3.306 -0.940
N -0.687 0.506 2.880
H -0.027 -2.013 0.795
C -1.250 -0.290 0.744
H 3.468 -1.061 -2.221
H 1.665 -3.322 0.130
C -0.989 2.174 -0.416
H -2.433 1.414 0.913

Harmonic vibrations (cm^-1): 22, 53, 93, 111, 143, 150, 157, 170, 186, 205, 232, 260, 281, 283, 332, 336, 350, 361, 381, 407, 441, 482, 495, 504, 562, 576, 587, 642, 654, 673, 678, 692, 741, 758, 768, 799, 814, 835, 850, 867, 877, 884, 890, 900, 923, 936, 946, 976, 983, 998, 1018, 1029, 1036, 1040, 1046, 1056, 1064, 1102, 1112, 1122, 1149, 1152, 1159, 1170, 1184, 1190, 1214, 1223, 1230, 1231, 1241, 1243, 1255, 1260, 1275, 1288, 1295, 1298, 1320, 1322, 1330, 1341, 1347, 1353, 1358, 1362, 1370, 1379, 1382, 1387, 1397, 1428, 1431, 1434, 1468, 1481, 1482, 1490, 1497, 1508, 1512, 1516, 1527, 1529, 2984, 2986, 2992, 3010, 3026, 3028, 3040, 3047, 3061, 3064, 3070, 3075, 3078, 3085, 3087, 3096, 3102, 3111, 3111, 3116, 3122, 3131, 3558, 3569, 3689
Zero-point energy: 10.856 eV
Entropy at 298.15 K (vibrations below 60 cm^-1 counted as 60): 550.2 J/(mol K)
Rotational constants (GHz): 0.608, 0.213, 0.199